Calculated proton affinities (isolated molecules, 298.15 K, ±0.6 kcal/mol)

O=Cc1ccc(Cc2ccccc2)nc1:

| ion formed | atom | proton affinity (kcal/mol) |
| --- | --- | --- |
| O=Cc1ccc(Cc2ccccc2)[nH+]c1 | N | 225.6 |
| [OH+]=Cc1ccc(Cc2ccccc2)nc1 | O | 200.1 |

C[Si](C)(C)c1nccc(CSc2ccoc2NO)n1:

| ion formed | atom | proton affinity (kcal/mol) |
| --- | --- | --- |
| C[Si](C)(C)c1nccc(CSc2ccoc2NO)[nH+]1 | N | 234.6 |
| C[Si](C)(C)c1nc(CSc2ccoc2NO)cc[nH+]1 | N | 232.5 |
| C[Si](C)(C)c1nccc(CSc2ccoc2[NH2+]O)n1 | N | 218.7 |
| C[Si](C)(C)c1nccc(C[SH+]c2ccoc2NO)n1 | S | 207.6 |